# Electron affinities of radicals, computed (isolated molecules, 298.15 K, machine-learned potential, ±0.5 kcal/mol)

radical: anion | electron affinity (kcal/mol)
COc1ccc(C[NH])nc1: COc1ccc(C[NH-])nc1 | 23.7
COc1ccc(C[NH])cn1: COc1ccc(C[NH-])cn1 | 26.0
[CH2]C(=O)Nc1ccc(OC)cn1: [CH2-]C(=O)Nc1ccc(OC)cn1 | 44.9
[CH2]C(=O)Nc1ccc(OC)nc1: [CH2-]C(=O)Nc1ccc(OC)nc1 | 46.2
COc1ccc(C[O])nc1: COc1ccc(C[O-])nc1 | 48.8
COc1ccc([N]C(C)=O)cn1: COc1ccc([N-]C(C)=O)cn1 | 62.2
COc1ccc([N]C(C)=O)nc1: COc1ccc([N-]C(C)=O)nc1 | 62.3
COc1ccc(C([NH])=O)nc1: COc1ccc(C([NH-])=O)nc1 | 66.0